Heats of reaction (calculated, isolated molecules, 298.15 K, ±3 kJ/mol):

reaction: heat of reaction (kJ/mol); ΔG (kJ/mol)
- CC1CCCC(N)O1 + chlorine, ClCl ⇌ CC1(Cl)CCCC(N)O1 + hydrogen chloride, Cl: -149.2; -145.3
- CC1CCCC(N)O1 + chlorine, ClCl ⇌ CC1CC(Cl)CC(N)O1 + hydrogen chloride, Cl: -131.8; -129.7